**Computed reaction thermochemistry (gas phase, 298.15 K, machine-learned potential, ±0.8 kcal/mol)**

reaction: type; heat of reaction (kcal/mol); Gibbs energy of reaction (kcal/mol); log10 K
CC(O)CC(=O)Nc1cccc([N+](=O)[O-])c1 = C=CCC(=O)Nc1cccc([N+](=O)[O-])c1 + water, O: reverse of the addition of water to the C=C bond; 14.4; 2.8; -2.0
C=CCC(=O)Nc1cc(Cl)cc([N+](=O)[O-])c1 + hydrogen chloride, Cl = C=CCC(=O)Nc1cccc([N+](=O)[O-])c1 + chlorine, ClCl: reverse of the chlorination of the aromatic ring; 27.9; 27.3; -20.0
C=CCC(=O)Nc1ccccc1[N+](=O)[O-] + water, O = C=CCC(=O)Nc1ccccc1 + nitric acid, O[N+](=O)[O-]: reverse of the nitration of the aromatic ring with nitric acid; 29.5; 27.5; -20.2
propene, C=CC + acetamidobenzene, CC(=O)Nc1ccccc1 = C=CCC(=O)Nc1ccccc1 + methane, C: reverse of the exchange of groups with methane; -2.9; -0.2; 0.1